# Calculated conformers of O=C1[C@@H](c2cccs2)CC[C@@H]1[N+](=O)[O-] (isolated molecules, atoms numbered as in the SMILES, hydrogens last, machine-learned potential, ±0.1 kcal/mol)

| conformer | shape | ΔE (kcal/mol) |
| --- | --- | --- |
| 1 | C2-C3-C4-C5 -35°; C10-C11-N12-O13 137° | 0.00 |
| 2 | C2-C3-C4-C5 -93°; C10-C11-N12-O13 131° | 0.01 |
| 3 | C2-C3-C4-C5 109°; C10-C11-N12-O13 -66° | 0.70 |